## Calculated geometry (gas phase, Å, at the energy minimum)

### O=C(O[C@H]1CNCCC[C@H]2CC[C@@H]21)c1nnnc2nccc(O)c12, C16H19N5O3

43
O=C(O[C@H]1CNCCC[C@H]2CC[C@@H]21)c1nnnc2nccc(O)c12
H -2.79 0.72 -1.64
H 5.27 3.86 1.05
N 3.22 -1.35 3.10
O 3.56 2.53 -0.25
C -0.51 -0.37 -0.64
H -4.24 -1.59 -0.29
H -5.06 -0.43 -1.32
N 4.09 -0.51 3.51
N 2.43 -1.08 2.02
H 0.70 -1.64 -1.84
C 5.52 2.57 2.77
O 1.99 0.59 -0.93
C 4.97 2.95 1.54
H -3.71 -1.12 -3.26
C 1.67 0.12 0.15
C -4.10 -0.92 -1.15
C 3.65 0.95 1.62
C -0.31 -1.65 -1.43
H 3.01 1.82 -0.66
C -3.76 -1.76 -2.38
H -2.50 -3.35 -3.03
C -3.49 1.08 0.40
H -0.37 -2.50 -0.74
H -4.16 0.57 1.09
H -4.58 -2.46 -2.55
H -2.40 -3.04 -1.31
C 4.32 0.66 2.83
C 2.63 0.00 1.31
H -0.80 -2.04 -3.36
H -1.86 0.98 1.97
H -2.02 -1.12 0.67
H -3.92 2.05 0.14
C -2.04 1.05 0.90
C -2.46 -2.55 -2.29
C 4.03 2.14 0.93
O 0.49 -0.37 0.43
N 5.24 1.45 3.41
C -3.09 0.14 -0.76
H -1.45 1.87 0.49
H 6.25 3.22 3.24
C -1.83 -0.24 0.06
H -0.33 0.49 -1.28
N -1.27 -1.74 -2.52

Rotational constants (GHz): 0.566, 0.111, 0.109

### O=C(O[C@H]1CNCCC[C@@H]2CC[C@H]21)c1nnnc2nccc(O)c12, C16H19N5O3

43
O=C(O[C@H]1CNCCC[C@@H]2CC[C@H]21)c1nnnc2nccc(O)c12
C 0.82 1.24 0.73
C 1.69 1.76 -0.38
H -2.75 -0.03 2.52
H -6.52 -3.32 0.95
H 0.36 2.08 1.26
O -3.40 -0.72 2.77
H 4.28 1.10 -1.21
N -3.12 -0.58 -2.36
C 3.60 0.29 -1.51
C 1.92 2.00 -2.51
H 2.54 2.28 0.07
C -3.97 -1.23 1.69
C 1.02 2.66 -1.44
C -3.57 -0.98 0.34
H 2.84 2.58 -2.67
H 2.21 0.96 2.31
H 0.73 0.02 2.46
C 3.86 -0.93 -0.63
C -2.45 -0.25 -0.16
H 1.09 3.73 -1.31
N 2.12 -0.82 1.16
N -5.39 -2.41 -0.48
N -2.25 -0.07 -1.45
H 1.95 -1.63 1.74
H 4.09 -1.49 1.42
H 3.27 -1.78 -0.99
H 4.91 -1.21 -0.73
H -5.36 -2.30 2.89
N -4.09 -1.33 -2.00
C -4.35 -1.58 -0.68
C -5.04 -2.09 1.88
O -1.62 0.86 1.81
H 1.48 1.76 -3.47
H 3.93 0.24 1.17
C 3.55 -0.73 0.85
C -1.40 0.43 0.69
C 2.19 0.83 -1.53
H 3.87 0.04 -2.54
O -0.26 0.51 0.07
H 1.46 0.03 -1.69
C -5.69 -2.65 0.78
H -0.02 2.37 -1.59
C 1.49 0.34 1.75

Rotational constants (GHz): 0.477, 0.136, 0.123

### N=C(CF)OC[N+](=O)[O-], C3H5FN2O3

14
N=C(CF)OC[N+](=O)[O-]
O 2.01 1.01 0.32
H -0.78 1.78 -0.58
C -0.37 -0.69 -0.22
H 0.50 -2.18 1.02
N 1.18 1.87 0.11
H -0.25 -1.21 -2.01
H -1.28 -2.18 1.00
O 1.39 3.01 -0.28
C -0.28 1.56 0.36
N -0.29 -0.37 -1.44
F -0.38 -3.00 -0.60
O -0.45 0.25 0.77
C -0.39 -2.05 0.39
H -0.59 2.21 1.16

Rotational constants (GHz): 4.250, 0.841, 0.828

### CC(C)CN(C)c1nnsn1, C6H12N4S

23
CC(C)CN(C)c1nnsn1
H -0.69 1.86 2.40
S -4.19 1.04 -0.31
H 0.14 0.45 -1.90
H 1.63 -0.30 -2.46
C -1.94 0.58 0.23
H -0.62 2.75 0.87
C 0.21 -0.49 0.69
C 1.35 -0.42 -0.32
C 2.29 -1.60 -0.10
N -0.67 0.67 0.66
N -2.82 1.56 0.39
H 0.81 1.88 1.46
H 0.61 -0.58 1.71
N -3.62 -0.43 -0.79
H 2.70 -1.60 0.91
H 1.91 0.51 -0.13
H -0.39 -1.38 0.50
H 3.12 -1.57 -0.81
N -2.38 -0.55 -0.43
C -0.27 1.86 1.39
H 0.27 -1.31 -1.96
C 0.82 -0.39 -1.74
H 1.75 -2.54 -0.25

Rotational constants (GHz): 2.082, 0.548, 0.476

### COCCC(=N)c1ccc(OC)cc1, C11H15NO2

29
COCCC(=N)c1ccc(OC)cc1
C -2.21 -1.93 0.08
H 0.13 2.53 1.31
H 1.18 3.40 -0.50
C 1.99 2.73 -0.17
H 1.52 1.06 -1.39
C 1.57 1.29 -0.32
H 2.98 4.45 2.41
O -1.94 -4.11 -0.99
O 2.32 2.99 1.18
C 0.25 0.93 0.32
H -3.21 -2.14 0.40
H 1.94 5.03 1.08
C 2.74 4.33 1.36
C 0.38 -1.36 -0.75
C -0.18 -2.59 -1.05
C -1.63 -0.71 0.38
H 1.39 -1.16 -1.08
C -1.48 -2.88 -0.64
H -3.36 -4.41 0.50
H 3.62 4.55 0.75
C -0.33 -0.39 -0.03
C -3.26 -4.43 -0.59
H -3.98 -3.74 -1.03
H -3.45 -5.43 -0.96
H 0.38 -3.33 -1.60
H -2.18 0.03 0.94
H 2.36 0.65 0.10
N -0.40 1.68 1.12
H 2.86 2.93 -0.81

Rotational constants (GHz): 2.844, 0.243, 0.227

### CC[P@](C)OCC[C@H]1C[C@@H]1C(C)(C)CNC(C)=O, C14H28NO2P

46
CC[P@](C)OCC[C@H]1C[C@@H]1C(C)(C)CNC(C)=O
O -1.17 0.86 1.13
H 1.74 -2.38 2.09
C -1.88 1.21 -1.19
H 0.84 0.41 0.58
H 3.40 0.65 -0.87
H -1.34 -1.91 1.64
C 2.48 -0.74 0.96
C 2.33 0.83 -0.91
H -2.53 -1.65 0.35
H -0.50 2.39 -0.02
C -0.70 0.10 -3.23
H 2.25 0.61 -4.33
H -2.05 2.01 -1.91
C 1.78 -1.30 2.18
H 2.38 -1.06 3.05
H 2.87 -1.53 -2.02
P -2.51 0.23 1.88
N 1.78 0.19 0.27
C -0.85 0.26 -1.74
H 2.15 1.90 -0.85
H -0.46 -0.88 -3.61
H -3.07 -2.12 1.96
C 2.64 0.89 -3.36
H 0.78 -0.90 2.31
C 0.35 0.83 -2.43
H -1.35 0.69 -3.86
H -1.71 1.20 3.90
C -1.44 1.85 0.12
C -2.84 -0.53 4.54
O 3.60 -1.11 0.64
C 1.77 0.30 -2.24
H 1.18 -1.69 -1.58
H -3.83 -0.07 4.49
C 1.86 -1.22 -2.29
C -2.33 -1.53 1.42
H -2.84 0.71 -1.04
H -2.19 2.55 0.48
H -2.94 -1.58 4.30
H -0.89 -0.33 3.60
H 0.33 1.91 -2.54
H -2.49 -0.45 5.57
H 2.66 1.98 -3.31
H -0.69 -0.64 -1.15
C -1.86 0.17 3.59
H 3.66 0.52 -3.28
H 1.64 -1.59 -3.28

Rotational constants (GHz): 0.521, 0.244, 0.189